Calculated conformers of Cc1ccc([C@@H]2CC[C@@H]2CO)cc1 (gas phase, atoms numbered as in the SMILES, hydrogens last, machine-learned potential, ±0.4 kJ/mol):

| conformer | shape | energy above the lowest (kJ/mol) |
| --- | --- | --- |
| 1 | C4-C5-C6-C7 20°; C8-C9-C10-O11 -177°; C9-C10-O11-H27 64° | 0.0 |
| 2 | C4-C5-C6-C7 28°; C8-C9-C10-O11 -173°; C9-C10-O11-H27 72° | 2.7 |
| 3 | C4-C5-C6-C7 -169°; C8-C9-C10-O11 179°; C9-C10-O11-H27 171° | 7.2 |
| 4 | C4-C5-C6-C7 167°; C8-C9-C10-O11 70°; C9-C10-O11-H27 179° | 7.4 |
| 5 | C4-C5-C6-C7 171°; C8-C9-C10-O11 -44°; C9-C10-O11-H27 -164° | 9.1 |